## Calculated reaction energies (isolated molecules, 298.15 K, from a machine-learned potential, ±3 kJ/mol)

reaction	reaction enthalpy (kJ/mol)	Gibbs energy of reaction (kJ/mol)
CCCC(=O)CS + hydrogen cyanide, C#N -> CCCC(O)(C#N)CS	-51.2	-2.7
CCCC(=O)CS + methylamine, CN -> CCCC(CS)=NC + water, O	0.1	6.4
CCCC(=O)C[N+](=O)[O-] + methanol, CO -> CCCC(O)(C[N+](=O)[O-])OC	-51.3	7.2
CCCC(=O)C[N+](=O)[O-] + methylamine, CN -> CCCC(C[N+](=O)[O-])=NC + water, O	-5.9	0.8
CN(C)CC(=O)CC(C)(C)C + methylamine, CN -> CN=C(CN(C)C)CC(C)(C)C + water, O	3.0	9.1
CN(C)CC(=O)CC(C)(C)C + methane, C -> CC(=O)CC(C)(C)C + trimethylamine, CN(C)C	11.1	2.2
CN(C)CC(=O)CC(F)(F)F + methanol, CO -> COC(O)(CN(C)C)CC(F)(F)F	-52.4	5.6
CN(C)CC(=O)CC(F)(F)F + hydrogen, [H][H] -> CN(C)CC(O)CC(F)(F)F	-80.4	-42.0